## Enthalpies of homolysis, computed (gas phase, 298.15 K, some bonds left out, ±2 kJ/mol)

### O=c1ccoc(Cc2ccccc2)c1

bond  radicals formed                                  enthalpy of homolysis (kJ/mol)
C-H   O=c1ccoc([CH]c2ccccc2)c1 + hydrogen atom ([H])   351.4
C-C   [CH2]c1cc(=O)cco1 + phenyl radical ([c]1ccccc1)  382.8
C-C   O=c1c[c]occ1 + benzyl radical ([CH2]c1ccccc1)    394.3
C-H   O=c1c[c]oc(Cc2ccccc2)c1 + hydrogen atom ([H])    470.7
C-H   O=c1ccoc(Cc2c[c]ccc2)c1 + hydrogen atom ([H])    472.2
C-H   O=c1ccoc(Cc2[c]cccc2)c1 + hydrogen atom ([H])    472.4
C-H   O=c1ccoc(Cc2cc[c]cc2)c1 + hydrogen atom ([H])    473.1
C-H   O=c1[c]c(Cc2ccccc2)occ1 + hydrogen atom ([H])    486.8
C-H   O=c1[c]coc(Cc2ccccc2)c1 + hydrogen atom ([H])    487.3

### O=c1ccoc(Cl)c1

bond  radicals formed                         enthalpy of homolysis (kJ/mol)
C-Cl  O=c1c[c]occ1 + chlorine atom ([Cl])     397.5
C-H   O=c1c[c]oc(Cl)c1 + hydrogen atom ([H])  476.4
C-H   O=c1[c]coc(Cl)c1 + hydrogen atom ([H])  489.2
C-H   O=c1[c]c(Cl)occ1 + hydrogen atom ([H])  491.7

### O=c1ccoc(OC(F)(F)F)c1

bond  radicals formed                                enthalpy of homolysis (kJ/mol)
C-O   [O]c1cc(=O)cco1 + F[C](F)F                     299.1
C-O   O=c1c[c]occ1 + [O]C(F)(F)F                     460.2
C-H   O=c1c[c]oc(OC(F)(F)F)c1 + hydrogen atom ([H])  478.6
C-H   O=c1[c]coc(OC(F)(F)F)c1 + hydrogen atom ([H])  490.9
C-H   O=c1[c]c(OC(F)(F)F)occ1 + hydrogen atom ([H])  492.4
C-F   O=c1ccoc(O[C](F)F)c1 + fluorine atom ([F])     530.3

### O=c1ccoc(Oc2ccccc2)c1

bond  radicals formed                                enthalpy of homolysis (kJ/mol)
C-O   [O]c1cc(=O)cco1 + phenyl radical ([c]1ccccc1)  313.2
C-O   O=c1c[c]occ1 + phenoxy radical ([O]c1ccccc1)   354.6
C-H   O=c1ccoc(Oc2c[c]ccc2)c1 + hydrogen atom ([H])  473.6
C-H   O=c1ccoc(Oc2cc[c]cc2)c1 + hydrogen atom ([H])  474.9
C-H   O=c1c[c]oc(Oc2ccccc2)c1 + hydrogen atom ([H])  475.6
C-H   O=c1ccoc(Oc2[c]cccc2)c1 + hydrogen atom ([H])  480.2
C-H   O=c1[c]coc(Oc2ccccc2)c1 + hydrogen atom ([H])  489.4
C-H   O=c1[c]c(Oc2ccccc2)occ1 + hydrogen atom ([H])  491.4

### O=c1ccoc(S)c1

bond  radicals formed                         enthalpy of homolysis (kJ/mol)
S-H   O=c1ccoc([S])c1 + hydrogen atom ([H])   340.5
C-S   O=c1c[c]occ1 + sulfanyl radical ([SH])  366.0
C-H   O=c1[c]c(S)occ1 + hydrogen atom ([H])   485.8

### O=c1ccoc([N+](=O)[O-])c1

bond  radicals formed                                   enthalpy of homolysis (kJ/mol)
C-N   O=c1c[c]occ1 + O=[N+][O-]                         275.1
C-H   O=c1c[c]oc([N+](=O)[O-])c1 + hydrogen atom ([H])  480.0
C-H   O=c1[c]coc([N+](=O)[O-])c1 + hydrogen atom ([H])  490.8
C-H   O=c1[c]c([N+](=O)[O-])occ1 + hydrogen atom ([H])  496.3

### C#CCN(C(=O)O)C(=O)O

bond  radicals formed                               enthalpy of homolysis (kJ/mol)
C-N   C#C[CH2] + O=C(O)[N]C(=O)O                    374.3
C-H   C#C[CH]N(C(=O)O)C(=O)O + hydrogen atom ([H])  376.0
C-N   C#CC[N]C(=O)O + O=[C]O                        429.1
C-O   C#CCN([C]=O)C(=O)O + hydroxyl radical ([OH])  462.2
O-H   C#CCN(C([O])=O)C(=O)O + hydrogen atom ([H])   475.1
C-C   [C]#C + [CH2]N(C(=O)O)C(=O)O                  497.0
C-H   [C]#CCN(C(=O)O)C(=O)O + hydrogen atom ([H])   560.0

### C#CCN(C(=O)O)N(C)C

bond  radicals formed                               enthalpy of homolysis (kJ/mol)
C-N   C#C[CH2] + CN(C)[N]C(=O)O                     230.9
C-N   C#CCN([N]C)C(=O)O + methyl radical ([CH3])    273.3
N-N   C#CC[N]C(=O)O + C[N]C                         286.6
C-N   C#CC[N]N(C)C + O=[C]O                         332.5
C-H   C#C[CH]N(C(=O)O)N(C)C + hydrogen atom ([H])   364.4
C-H   C#CCN(C(=O)O)N([CH2])C + hydrogen atom ([H])  399.0
C-O   C#CCN([C]=O)N(C)C + hydroxyl radical ([OH])   445.3
O-H   C#CCN(C([O])=O)N(C)C + hydrogen atom ([H])    457.3
C-C   [C]#C + [CH2]N(C(=O)O)N(C)C                   485.6
C-H   [C]#CCN(C(=O)O)N(C)C + hydrogen atom ([H])    557.3